**Calculated proton affinities (gas phase, 298.15 K, from a machine-learned potential, ±1.8 kJ/mol)**

N=C(N)CN

ion formed: atom; proton affinity (kJ/mol)
- NCC(N)=[NH2+]: N; 999
- N=C(N)C[NH3+]: N; 949

N=C(N)COC(F)(F)F

- NC(=[NH2+])COC(F)(F)F: N; 943